Tautomeric equilibria, calculated (isolated molecules, 298.15 K, machine-learned potential, ±0.02 eV):

tautomer A                        tautomer B                        ΔH (A to B) (eV)  ΔG (A to B) (eV)
CCC(C(=O)O)C(=O)O                 CCC(C(=O)O)=C(O)O                 0.297             0.313
CC(Cl)c1c(C(N)=O)cnc2c1ncn2P(C)C  CC(Cl)c1c(C(=N)O)cnc2c1ncn2P(C)C  0.560             0.569
CC(=O)Oc1cc(C2CC2)[nH]n1          C=C(O)Oc1cc(C2CC2)[nH]n1          0.994             1.037
CC(=O)Oc1cc(C2CC2)[nH]n1          CC(=O)Oc1cc(C2CC2)n[nH]1          0.007             0.022
CC(=O)Oc1cc(C2CC2)[nH]n1          C=C(O)Oc1cc(C2CC2)n[nH]1          1.197             1.223
CC#CCC(N=O)c1ccc(C#N)cc1          CC#CCC(=NO)c1ccc(C#N)cc1          -0.779            -0.754
C#CCOC(=O)CC1CO1                  C#CCOC(O)=CC1CO1                  0.909             0.949
CC(C)C(N)C(=O)OCS                 CC(C)=C(N)C(O)OCS                 1.004             0.965
CC(C)C(N)C(=O)OCS                 CC(C)C(=N)C(O)OCS                 0.789             0.809
CC(C)C(N)C(=O)OCS                 CC(C)C(N)=C(O)OCS                 1.097             1.092
CC(=O)c1ccc2cccc(F)c2c1           C=C(O)c1ccc2cccc(F)c2c1           0.554             0.570
CCCN(C)C(=O)CF                    CCCN(C)C(O)=CF                    1.014             1.037